Reaction energies (computed, gas phase, 298.15 K, ±3 kJ/mol):

reaction	reaction enthalpy (kJ/mol)	ΔG (kJ/mol)
CSc1cc2ccc(S)cc2o1 + ClCl = CSc1cc2ccc(S)c(Cl)c2o1 + Cl	-117	-113
CSc1cc2ccc(S)cc2o1 + O[N+](=O)[O-] = CSc1cc2cc([N+](=O)[O-])c(S)cc2o1 + O	-113	-103
CSc1cc2ccc(S)cc2o1 + ClCl = CSc1cc2c(Cl)cc(S)cc2o1 + Cl	-122	-119
CSc1cc2ccc(S)cc2o1 + ClCl = Sc1ccc2cc(SCCl)oc2c1 + Cl	-111	-106
CSc1cc2ccc([N+](=O)[O-])cc2o1 + ClCl = CSc1cc2c(Cl)cc([N+](=O)[O-])cc2o1 + Cl	-119	-117
CSc1cc2ccc([N+](=O)[O-])cc2o1 + ClCl = CSc1cc2ccc([N+](=O)[O-])c(Cl)c2o1 + Cl	-86	-85
CSc1cc2ccc([N+](=O)[O-])cc2o1 + OO = CS(=O)c1cc2ccc([N+](=O)[O-])cc2o1 + O	-194	-188
CSc1cc2ccc([N+](=O)[O-])cc2o1 + 3 [H][H] = CSc1cc2ccc(N)cc2o1 + 2 O	-454	-443
CSc1ccc2cc(Br)oc2c1 + O[N+](=O)[O-] = CSc1ccc2c([N+](=O)[O-])c(Br)oc2c1 + O	-104	-98
CSc1ccc2cc(Br)oc2c1 + ClCl = ClCSc1ccc2cc(Br)oc2c1 + Cl	-111	-108
CSc1ccc2cc(Br)oc2c1 + ClCl = CSc1cc(Cl)c2cc(Br)oc2c1 + Cl	-122	-120
CSc1ccc2cc(Br)oc2c1 + OO = CS(=O)c1ccc2cc(Br)oc2c1 + O	-213	-207
CSc1ccc2cc(C#N)oc2c1 + ClCl = N#Cc1cc2ccc(SCCl)cc2o1 + Cl	-107	-104
CSc1ccc2cc(C#N)oc2c1 + O[N+](=O)[O-] = CSc1cc2oc(C#N)cc2cc1[N+](=O)[O-] + O	-96	-90
CSc1ccc2cc(C#N)oc2c1 + ClCl = CSc1cc(Cl)c2cc(C#N)oc2c1 + Cl	-120	-118
CSc1ccc2cc(C#N)oc2c1 + O = CSc1ccc2cc(C(N)=O)oc2c1	-93	-47